Calculated forces (eV/Å, ±0.009) and positions (Å), distorted molecules. Atoms in the order of the SMILES, hydrogens last

## C=C[C@H](CC)C[C@@H](Cl)C=C

Energy above the relaxed shape: 0.489 eV

Forces:
C1 -0.871 0.489 2.747
C2 0.299 0.001 -1.718
C3 0.999 -3.192 1.039
C4 -0.976 1.429 1.078
C5 2.509 -1.196 0.119
C6 -0.379 0.793 -2.438
C7 0.366 -0.132 1.914
Cl8 -0.032 -0.006 -0.262
C9 -0.549 -0.190 -0.359
C10 0.097 -0.916 -0.400
H11 -0.010 0.192 -0.862
H12 -0.275 0.137 -0.262
H13 0.087 0.012 -0.018
H14 -0.211 0.757 -0.713
H15 -0.092 -0.040 -0.675
H16 0.671 -0.467 0.115
H17 -0.150 -0.034 -0.759
H18 -1.126 0.906 -0.364
H19 -0.770 0.102 0.589
H20 0.203 0.154 0.986
H21 -0.072 0.026 0.430
H22 -0.457 -0.192 -0.339
H23 0.779 0.745 -0.199
H24 -0.260 0.072 0.162
H25 0.219 0.548 0.185

Positions:
C1 -2.253 2.093 1.067
C2 -1.549 1.507 0.148
C3 -0.318 0.761 0.366
C4 0.887 1.264 -0.416
C5 1.195 2.709 0.019
C6 -0.589 -0.754 0.004
C7 0.554 -1.725 0.080
Cl8 1.089 -1.764 1.875
C9 0.179 -3.127 -0.248
C10 0.810 -3.798 -1.207
H11 -1.997 1.986 2.143
H12 -3.155 2.640 0.877
H13 -1.879 1.586 -0.887
H14 -0.057 0.661 1.453
H15 0.674 1.228 -1.467
H16 1.733 0.651 -0.210
H17 1.448 2.736 1.105
H18 0.400 3.368 -0.147
H19 2.101 3.031 -0.556
H20 -0.885 -0.791 -1.096
H21 -1.455 -1.155 0.515
H22 1.487 -1.396 -0.384
H23 -0.701 -3.608 0.237
H24 1.685 -3.416 -1.732
H25 0.478 -4.806 -1.492

## C#CC[C@H](C#N)S(C)(=O)=O

Energy above the relaxed shape: 1.684 eV

Forces:
C1 -12.583 -16.934 7.981
C2 14.379 19.493 -9.231
C3 -1.481 -2.047 0.983
C4 -0.048 -0.227 0.167
C5 0.011 0.034 0.024
N6 -0.018 -0.028 -0.036
S7 0.044 -0.020 0.010
C8 -0.004 -0.009 0.022
O9 -0.030 0.016 0.013
O10 -0.005 -0.005 -0.016
H11 0.025 0.061 -0.029
H12 -0.145 -0.184 0.060
H13 -0.143 -0.169 0.089
H14 -0.005 0.017 -0.022
H15 -0.001 -0.007 -0.008
H16 0.009 0.010 -0.005
H17 -0.003 -0.001 -0.002

Positions:
C1 -0.793 -3.037 1.967
C2 -0.200 -2.242 1.592
C3 0.661 -1.026 1.005
C4 -0.216 -0.112 0.132
C5 -0.717 -0.780 -1.062
N6 -1.113 -1.268 -2.032
S7 0.791 1.326 -0.327
C8 -0.243 2.232 -1.428
O9 1.928 0.844 -1.047
O10 0.957 2.078 0.880
H11 -1.376 -3.841 2.342
H12 1.072 -0.424 1.816
H13 1.493 -1.395 0.407
H14 -1.053 0.275 0.713
H15 -0.439 1.635 -2.313
H16 0.327 3.123 -1.683
H17 -1.159 2.507 -0.912

## CS/C=C\[C@H](Br)C=O

Energy above the relaxed shape: 0.603 eV

Forces:
C1 -1.139 2.583 0.217
S2 -0.442 0.652 -0.189
C3 0.097 0.001 -0.467
C4 -0.196 -0.530 0.731
C5 -0.648 -1.686 1.361
Br6 0.066 0.025 -0.004
C7 -4.290 5.879 -2.518
O8 2.634 -3.657 1.987
H9 0.390 -1.772 0.811
H10 0.818 -0.629 -0.740
H11 0.085 -0.159 -0.268
H12 0.798 -0.304 -0.162
H13 -0.080 0.307 -0.172
H14 -0.080 0.140 0.335
H15 1.987 -0.851 -0.922

Positions:
C1 -1.736 -2.019 1.600
S2 -0.136 -1.269 1.232
C3 -0.710 0.288 0.599
C4 -0.007 1.038 -0.286
C5 1.324 0.655 -0.826
Br6 2.781 1.126 0.423
C7 1.714 1.205 -2.094
O8 0.997 2.120 -2.678
H9 -1.562 -2.907 2.104
H10 -2.340 -1.358 2.295
H11 -2.336 -2.175 0.715
H12 -1.705 0.635 0.944
H13 -0.397 1.993 -0.575
H14 1.420 -0.438 -0.917
H15 2.639 0.984 -2.496

## C=C/C=N/CO

Energy above the relaxed shape: 6.805 eV

Forces:
C1 11.496 0.687 -3.984
C2 -6.225 -1.007 2.033
C3 -3.305 3.487 5.814
N4 0.220 1.130 -4.427
C5 28.796 -18.714 21.908
O6 -1.885 0.545 -0.673
H7 -3.017 -2.208 -0.234
H8 -0.954 0.959 0.630
H9 -0.579 1.073 0.990
H10 0.599 -2.998 -3.329
H11 -25.137 18.503 -16.052
H12 -0.421 -0.796 -1.857
H13 0.413 -0.660 -0.818

Positions:
C1 2.447 0.780 -0.574
C2 1.377 0.922 0.011
C3 0.294 -0.011 -0.305
N4 -0.816 0.092 0.437
C5 -2.062 -0.681 -0.150
O6 -2.420 -1.211 1.205
H7 3.426 1.581 -0.442
H8 2.796 -0.079 -1.216
H9 1.189 1.731 0.638
H10 0.426 -0.768 -0.928
H11 -2.603 -0.294 -0.482
H12 -1.588 -1.568 -0.464
H13 -2.691 -0.458 1.776

## CC(=O)CC(=O)C[C@H](O)[SiH3]

Energy above the relaxed shape: 3.294 eV

Forces:
C1 -3.175 -2.046 2.870
C2 11.295 -1.904 0.138
O3 -6.166 0.670 -1.574
C4 -6.256 0.077 0.378
C5 2.699 -3.110 -1.157
O6 -5.332 2.264 0.389
C7 3.092 -3.707 3.660
C8 -1.562 3.535 -2.949
O9 -0.152 0.394 1.999
Si10 1.064 0.148 3.740
H11 -0.664 0.611 -0.261
H12 0.015 -0.119 -1.453
H13 0.942 1.733 0.121
H14 2.790 1.420 0.264
H15 1.364 -0.394 0.253
H16 -0.062 -0.258 -1.329
H17 0.543 0.382 -0.358
H18 0.373 -0.036 -0.802
H19 0.216 0.272 -0.565
H20 -1.161 -0.193 -1.276
H21 0.597 -0.782 -1.588
H22 -0.460 1.043 -0.499

Positions:
C1 -1.600 -1.969 2.340
C2 -0.502 -1.770 1.513
O3 0.781 -1.777 2.030
C4 -0.374 -1.892 0.000
C5 -0.566 -0.419 -0.390
O6 -1.640 0.010 -0.413
C7 0.587 0.366 -0.771
C8 0.397 1.748 -0.795
O9 -0.424 1.915 -2.100
Si10 1.952 2.689 -1.255
H11 -2.436 -1.362 2.074
H12 -1.382 -1.832 3.442
H13 -2.022 -3.053 2.205
H14 -1.457 -2.434 -0.302
H15 0.396 -2.450 -0.445
H16 1.234 0.189 0.171
H17 1.027 -0.162 -1.605
H18 -0.163 2.105 0.103
H19 -1.268 1.542 -1.786
H20 2.977 2.628 -0.001
H21 2.653 2.088 -2.293
H22 1.802 4.096 -1.349

## O=CC/C=C/CCl

Energy above the relaxed shape: 0.526 eV

Forces:
O1 0.271 0.313 -0.567
C2 1.364 -1.616 1.770
C3 -1.265 -1.361 0.246
C4 -1.248 3.686 -0.852
C5 0.526 -0.629 -2.597
C6 0.450 -0.009 3.739
Cl7 -0.501 0.375 -0.071
H8 -0.405 0.662 -0.778
H9 -0.067 0.512 0.983
H10 0.330 0.182 -0.061
H11 0.723 -1.139 -0.978
H12 -0.280 0.575 0.986
H13 -0.740 -0.842 -0.498
H14 0.841 -0.709 -1.322

Positions:
O1 -2.274 1.647 -0.592
C2 -1.309 1.818 -1.301
C3 0.107 1.191 -0.997
C4 0.121 0.264 0.279
C5 0.502 -0.988 0.274
C6 0.429 -1.830 1.412
Cl7 2.114 -2.447 1.878
H8 -1.299 2.398 -2.203
H9 0.395 0.634 -1.935
H10 0.777 2.030 -0.859
H11 -0.305 0.817 1.177
H12 0.851 -1.462 -0.683
H13 -0.083 -2.746 1.315
H14 -0.007 -1.296 2.330